Geometry, computed (isolated molecules, Å, at the energy minimum)

30
C9H18ClNO
H -0.292 -0.814 -1.370
H 2.737 2.081 0.426
C -2.588 -0.045 1.611
C -3.446 1.181 1.417
O -1.685 -0.130 0.526
H 1.166 -3.026 0.165
H -0.041 -3.255 -1.102
H -0.343 -1.265 1.612
H 1.322 3.036 -0.047
Cl 0.641 1.973 -2.576
H 3.290 -0.110 -1.191
H 1.538 -2.581 -1.497
H -4.164 1.274 2.231
H -2.027 0.016 2.550
H 2.913 2.104 -2.013
H -0.033 1.192 0.189
C 1.784 2.055 -0.113
H 2.003 -0.763 0.597
H -3.991 1.117 0.477
C 2.237 0.105 -1.379
C -0.832 -1.253 0.630
C 0.748 -2.595 -0.747
C 2.070 1.609 -1.541
H -2.827 2.076 1.397
H -3.203 -0.952 1.648
C 0.211 -1.194 -0.475
N 0.929 1.023 0.453
H 1.939 -0.435 -2.275
C 1.370 -0.254 -0.138
H -1.427 -2.170 0.538
SMILES: CCOC[C@H](C)[C@H]1C[C@@H](Cl)CN1

30
C9H18ClNO
H -1.292 0.546 0.432
O 0.017 0.131 -1.387
H 1.353 -0.690 2.846
N 1.206 -0.463 1.872
H -0.455 -1.695 2.223
H 1.697 1.169 -1.968
H -1.046 1.684 -3.229
H 0.574 -2.631 0.352
H -0.610 2.349 1.849
H 0.429 2.599 -3.569
H 0.878 -1.693 -1.798
Cl -0.499 1.258 3.923
C 1.131 0.992 1.766
C -0.122 -0.980 1.468
C -0.303 1.347 2.133
H -2.030 0.032 1.955
H -0.309 2.674 -1.965
C 0.727 -1.015 -0.948
H -1.320 -2.858 -1.200
H -2.033 -1.361 -0.612
C -1.087 0.236 1.454
H 1.290 1.292 0.726
C 0.733 0.841 -2.376
C -0.035 -1.747 0.141
H 1.712 -0.721 -0.569
H 1.877 1.474 2.392
H 0.944 0.180 -3.224
C -0.099 2.022 -2.812
H -1.921 -2.764 0.456
C -1.409 -2.208 -0.330
SMILES: CCOC[C@H](C)[C@@H]1C[C@@H](Cl)CN1

35
C13H20OS
H -0.736 -1.748 -0.801
H 2.156 3.101 -2.316
H 5.056 4.087 -0.422
H 0.120 2.148 -3.272
C -3.548 -2.591 2.982
C -2.785 -1.380 2.505
H -1.164 -0.990 -2.861
C 4.162 3.679 -0.886
O -1.885 -1.785 1.495
H -2.145 -0.020 -1.777
C 0.820 -2.214 0.576
H -0.580 -0.214 1.807
H 0.273 -3.085 0.928
H 1.569 -2.535 -0.146
C -0.064 0.567 -1.848
C 2.280 1.648 -0.726
H -4.247 -2.309 3.767
H -2.863 -3.339 3.377
H 1.337 -1.784 1.435
H -4.107 -3.035 2.161
C 0.554 1.685 -2.395
C 1.670 0.520 -0.169
H -1.615 0.650 -3.318
H 3.368 4.421 -0.841
C 1.714 2.232 -1.852
S 3.742 2.219 0.069
C -0.150 -1.218 -0.048
C -1.134 -0.702 0.994
H 2.119 0.068 0.706
H -1.802 0.049 0.553
C 0.514 -0.030 -0.711
H 4.384 3.426 -1.920
H -2.229 -0.920 3.330
H -3.470 -0.621 2.107
C -1.314 0.021 -2.482
SMILES: CCOC[C@H](C)c1cc(SC)ccc1C

35
C13H19FO2
C 0.843 -0.083 1.973
H -2.007 2.332 -1.369
H -1.954 -2.999 -0.745
C 2.457 0.929 0.324
H -2.304 2.585 -3.092
C -2.046 -3.454 0.239
C 1.161 0.506 0.618
H -0.138 1.680 2.755
C -0.618 1.313 -2.665
H 0.077 -3.702 0.521
H -0.493 0.198 3.651
H -2.243 -4.517 0.112
H -1.249 0.480 2.087
H -0.820 0.286 -0.168
C 0.466 1.153 -1.635
H -1.227 0.407 -2.690
H 1.731 0.050 2.597
C -1.524 2.495 -2.338
H -0.126 3.678 -1.700
H 1.474 -2.068 1.404
O -0.832 3.730 -2.349
H 3.771 1.790 -1.164
C 0.620 -1.589 1.897
C 2.773 1.457 -0.922
H -0.860 -3.719 2.021
C 1.773 1.559 -1.872
C 0.186 0.628 -0.372
F 2.092 2.068 -3.078
H -2.894 -3.003 0.752
O -0.564 -1.862 1.182
H -0.184 1.458 -3.652
C -0.780 -3.250 1.033
H 3.230 0.848 1.076
C -0.331 0.613 2.656
H 0.542 -1.998 2.914
SMILES: CCOC[C@H](C)c1ccc(F)c(CCO)c1